**Conformers (computed, isolated molecules, atoms numbered as in the SMILES, hydrogens last, machine-learned potential, ±0.1 kcal/mol)**

C=C[C@H](CF)N/C=C/C(N)=O:

conformer: shape, relative energy (kcal/mol)
1: C1-C2-C3-C4 -115°; C2-C3-C4-F5 -66°; C2-C3-N6-C7 -72°; C3-N6-C7-C8 -9°; C7-C8-C9-N10 -179°, 0.00
2: C1-C2-C3-C4 -115°; C2-C3-C4-F5 -177°; C2-C3-N6-C7 -58°; C3-N6-C7-C8 -157°; C7-C8-C9-N10 -179°, 0.48
3: C1-C2-C3-C4 127°; C2-C3-C4-F5 -67°; C2-C3-N6-C7 -78°; C3-N6-C7-C8 161°; C7-C8-C9-N10 179°, 0.85
4: C1-C2-C3-C4 -2°; C2-C3-C4-F5 69°; C2-C3-N6-C7 -156°; C3-N6-C7-C8 4°; C7-C8-C9-N10 -180°, 0.91
5: C1-C2-C3-C4 -115°; C2-C3-C4-F5 71°; C2-C3-N6-C7 -155°; C3-N6-C7-C8 -10°; C7-C8-C9-N10 179°, 0.98

C=C[C@H](CF)N/C=C\C(N)=O:

1: C1-C2-C3-C4 -114°; C2-C3-C4-F5 -180°; C2-C3-N6-C7 -52°; C3-N6-C7-C8 -165°; C7-C8-C9-N10 179°; hydrogen bond N6-H···O11 1.94 Å, 0.00
2: C1-C2-C3-C4 -119°; C2-C3-C4-F5 -62°; C2-C3-N6-C7 -75°; C3-N6-C7-C8 166°; C7-C8-C9-N10 179°; hydrogen bond N6-H···O11 1.93 Å, 0.31
3: C1-C2-C3-C4 1°; C2-C3-C4-F5 175°; C2-C3-N6-C7 -151°; C3-N6-C7-C8 -169°; C7-C8-C9-N10 178°; hydrogen bond N6-H···O11 1.91 Å, 0.42
4: C1-C2-C3-C4 1°; C2-C3-C4-F5 -64°; C2-C3-N6-C7 52°; C3-N6-C7-C8 168°; C7-C8-C9-N10 -178°; hydrogen bond N6-H···O11 1.89 Å, 0.80
5: C1-C2-C3-C4 -111°; C2-C3-C4-F5 -58°; C2-C3-N6-C7 59°; C3-N6-C7-C8 -176°; C7-C8-C9-N10 -179°; hydrogen bond N6-H···O11 1.89 Å, 1.58

N#CN(N)CCc1ccon1:

1: C2-N3-N4-H12 -45°; C2-N3-C5-C6 86°; N3-C5-C6-C7 -53°; C5-C6-C7-C8 -81°, 0.00
2: C2-N3-N4-H12 -73°; C2-N3-C5-C6 -62°; N3-C5-C6-C7 -66°; C5-C6-C7-C8 -84°, 1.87
3: C2-N3-N4-H12 -77°; C2-N3-C5-C6 48°; N3-C5-C6-C7 61°; C5-C6-C7-C8 -84°, 1.97
4: C2-N3-N4-H12 -80°; C2-N3-C5-C6 -71°; N3-C5-C6-C7 176°; C5-C6-C7-C8 -72°, 2.57

COCC1=C[C@H]1OC:

1: C1-O2-C3-C4 66°; O2-C3-C4-C5 -133°; C5-C6-O7-C8 153°, 0.00
2: C1-O2-C3-C4 -73°; O2-C3-C4-C5 -3°; C5-C6-O7-C8 -89°, 0.40
3: C1-O2-C3-C4 -72°; O2-C3-C4-C5 -2°; C5-C6-O7-C8 155°, 0.50
4: C1-O2-C3-C4 71°; O2-C3-C4-C5 6°; C5-C6-O7-C8 -87°, 0.62
5: C1-O2-C3-C4 -179°; O2-C3-C4-C5 3°; C5-C6-O7-C8 -87°, 0.65